# Computed conformers of CC(=O)O[C@H](C=O)Cc1ccncc1 (gas phase, atoms numbered as in the SMILES, hydrogens last, machine-learned potential, ±0.4 kJ/mol)

| conformer | shape | relative energy (kJ/mol) |
| --- | --- | --- |
| 1 | C1-C2-O4-C5 -178°; C2-O4-C5-C6 -159°; O4-C5-C6-O7 -157°; O4-C5-C8-C9 46°; C5-C8-C9-C10 86° | 0.0 |
| 2 | C1-C2-O4-C5 -179°; C2-O4-C5-C6 -67°; O4-C5-C6-O7 178°; O4-C5-C8-C9 61°; C5-C8-C9-C10 -87° | 0.8 |
| 3 | C1-C2-O4-C5 175°; C2-O4-C5-C6 -73°; O4-C5-C6-O7 -7°; O4-C5-C8-C9 -66°; C5-C8-C9-C10 -91° | 2.0 |
| 4 | C1-C2-O4-C5 177°; C2-O4-C5-C6 -74°; O4-C5-C6-O7 -7°; O4-C5-C8-C9 -64°; C5-C8-C9-C10 -81° | 2.0 |
| 5 | C1-C2-O4-C5 -178°; C2-O4-C5-C6 -154°; O4-C5-C6-O7 -132°; O4-C5-C8-C9 -158°; C5-C8-C9-C10 -103° | 3.1 |